Conformers (calculated, gas phase, atoms numbered as in the SMILES, hydrogens last, machine-learned potential, ±0.1 kcal/mol)

CO[C@H]1C[C@](O[C@@](C)(N)NC(C)=O)(B(O)O)CC[C@@]1(C)S

conformer: shape | energy above the lowest (kcal/mol)
1: C1-O2-C3-C4 73°; C4-C5-O6-C7 -60°; C5-O6-C7-C8 -39°; O6-C7-N9-H31 172°; O6-C7-N10-C11 56°; O2 on C3 equatorial; O6 on C5 equatorial; B14 on C5 axial; C20 on C19 equatorial; S21 on C19 axial; hydrogen bond O16-H···O13 1.78 Å | 0.00
2: C1-O2-C3-C4 71°; C4-C5-O6-C7 -178°; C5-O6-C7-C8 -87°; O6-C7-N9-H31 79°; O6-C7-N10-C11 -61°; hydrogen bond N9-H···O13 2.29 Å; hydrogen bond O16-H···O13 1.86 Å | 1.45
3: C1-O2-C3-C4 79°; C4-C5-O6-C7 -173°; C5-O6-C7-C8 -90°; O6-C7-N9-H31 -160°; O6-C7-N10-C11 -60°; O2 on C3 equatorial; O6 on C5 equatorial; B14 on C5 axial; C20 on C19 equatorial; S21 on C19 axial; hydrogen bond O15-H···O13 1.92 Å | 2.00
4: C1-O2-C3-C4 72°; C4-C5-O6-C7 -56°; C5-O6-C7-C8 -45°; O6-C7-N9-H31 52°; O6-C7-N10-C11 -170°; O2 on C3 equatorial; O6 on C5 equatorial; B14 on C5 axial; C20 on C19 equatorial; S21 on C19 axial; hydrogen bond N9-H···O13 2.27 Å | 2.53
5: C1-O2-C3-C4 75°; C4-C5-O6-C7 -89°; C5-O6-C7-C8 62°; O6-C7-N9-H31 166°; O6-C7-N10-C11 -69°; O2 on C3 equatorial; O6 on C5 equatorial; B14 on C5 axial; C20 on C19 equatorial; S21 on C19 axial | 7.89

C=C[C@H](CC)C[C@H](Br)C=C

1: C1-C2-C3-C4 -122°; C2-C3-C4-C5 172°; C2-C3-C6-C7 -60°; C3-C6-C7-Br8 -65°; C6-C7-C9-C10 -124° | 0.00
2: C1-C2-C3-C4 -121°; C2-C3-C4-C5 60°; C2-C3-C6-C7 -175°; C3-C6-C7-Br8 -179°; C6-C7-C9-C10 -126° | 0.61
3: C1-C2-C3-C4 -118°; C2-C3-C4-C5 -65°; C2-C3-C6-C7 -64°; C3-C6-C7-Br8 -65°; C6-C7-C9-C10 2° | 1.26
4: C1-C2-C3-C4 14°; C2-C3-C4-C5 171°; C2-C3-C6-C7 -50°; C3-C6-C7-Br8 -58°; C6-C7-C9-C10 -122° | 1.43
5: C1-C2-C3-C4 -6°; C2-C3-C4-C5 -74°; C2-C3-C6-C7 -174°; C3-C6-C7-Br8 -177°; C6-C7-C9-C10 -125° | 1.88

CC(=O)NCC(=O)N(C)CC1CC1

1: C1-C2-N4-C5 179°; C2-N4-C5-C6 -177°; N4-C5-C6-O7 -1°; C5-C6-N8-C9 -9°; C6-N8-C10-C11 97° | 0.00
2: C1-C2-N4-C5 -178°; C2-N4-C5-C6 174°; N4-C5-C6-O7 0°; C5-C6-N8-C9 -9°; C6-N8-C10-C11 98° | 0.01
3: C1-C2-N4-C5 -179°; C2-N4-C5-C6 177°; N4-C5-C6-O7 0°; C5-C6-N8-C9 11°; C6-N8-C10-C11 -88° | 0.25
4: C1-C2-N4-C5 179°; C2-N4-C5-C6 -176°; N4-C5-C6-O7 0°; C5-C6-N8-C9 180°; C6-N8-C10-C11 -109° | 0.67
5: C1-C2-N4-C5 -180°; C2-N4-C5-C6 176°; N4-C5-C6-O7 0°; C5-C6-N8-C9 180°; C6-N8-C10-C11 112° | 0.67